## Bond strengths (calculated, isolated molecules, 298.15 K, some bonds left out, ±0.5 kcal/mol)

### COCNC(=O)CON=O

bond: radicals formed; bond dissociation enthalpy (kcal/mol)
N-O: COCNC(=O)C[O] + [N]=O; 40.0
C-O: [CH2]C(=O)NCOC + [O]N=O; 55.6
C-O: methoxy radical, C[O] + [CH2]NC(=O)CON=O; 82.5
C-O: methyl radical, [CH3] + [O]CNC(=O)CON=O; 84.8
C-C: COCN[C]=O + [CH2]ON=O; 84.9
C-H: CO[CH]NC(=O)CON=O + hydrogen atom, [H]; 94.5
C-H: [CH2]OCNC(=O)CON=O + hydrogen atom, [H]; 97.0
C-N: [CH2]OC + [NH]C(=O)CON=O; 99.3
C-N: COC[NH] + O=[C]CON=O; 99.8
N-H: COC[N]C(=O)CON=O + hydrogen atom, [H]; 111.4

### CC1COC(C(C)C)C1

C-C: CC1C[CH]OC1 + isopropyl radical, C[CH]C; 84.2
C-C: methyl radical, [CH3] + CC(C)C1C[CH]CO1; 87.6
C-C: C[CH]C1CC(C)CO1 + methyl radical, [CH3]; 89.4
C-H: CC1CO[C](C(C)C)C1 + hydrogen atom, [H]; 93.1
C-H: CC1[CH]OC(C(C)C)C1 + hydrogen atom, [H]; 93.2
C-H: C[C]1COC(C(C)C)C1 + hydrogen atom, [H]; 96.1
C-H: C[C](C)C1CC(C)CO1 + hydrogen atom, [H]; 97.6
C-H: CC1[CH]C(C(C)C)OC1 + hydrogen atom, [H]; 98.7
C-H: [CH2]C1COC(C(C)C)C1 + hydrogen atom, [H]; 101.3
C-H: [CH2]C(C)C1CC(C)CO1 + hydrogen atom, [H]; 102.0